**Electron affinities of radicals (computed, gas phase, 298.15 K, ±2 kJ/mol)**

| radical | anion | electron affinity (kJ/mol) |
| --- | --- | --- |
| C=NC(=O)[CH]SC | C=NC(=O)[CH-]SC | 197 |
| C=NC(=O)[CH][Si](C)(C)C | C=NC(=O)[CH-][Si](C)(C)C | 236 |
| C=NC(=O)[CH]c1ccc(C(F)(F)F)cc1 | C=NC(=O)[CH-]c1ccc(C(F)(F)F)cc1 | 262 |
| C=NC(=O)[CH]c1ccc(C)cc1 | C=NC(=O)[CH-]c1ccc(C)cc1 | 216 |
| C=NC(=O)[CH]c1ccc(F)cc1 | C=NC(=O)[CH-]c1ccc(F)cc1 | 230 |
| C=NC(=O)[CH]c1ccc(N)cc1 | C=NC(=O)[CH-]c1ccc(N)cc1 | 197 |
| C=NC(=O)Cc1ccc([NH])cc1 | C=NC(=O)Cc1ccc([NH-])cc1 | 194 |
| C=NC(=O)[CH]c1ccc(OC)cc1 | C=NC(=O)[CH-]c1ccc(OC)cc1 | 208 |